# Computed bonds broken and formed (isolated molecules, 298.15 K, bond dissociation enthalpies in kJ/mol, from a machine-learned potential, ±2 kJ/mol)

CC(=O)c1ncc([N+](=O)[O-])cn1 + S → CC(=O)S + O=[N+]([O-])c1cncnc1; broken C-C in CC(=O)c1ncc([N+](=O)[O-])cn1 381, S-H in S 380; formed C-S in CC(=O)S 310, C-H in O=[N+]([O-])c1cncnc1 461; ΔH 761 - 771 = -10 kJ/mol